A distorted molecule, calculated positions (pm) and forces (nN, ±0.014). Atoms in the order of the SMILES, hydrogens last

## CO/C=C\OC[Si](C)(C)C

Energy above the relaxed shape: 236 zJ

26
positions, forces
C -268.8 -158.0 91.0 0.001 -0.011 0.011
O -335.4 -190.7 -30.2 -0.023 -0.008 -0.009
C -291.1 -131.3 -143.6 -0.029 -0.016 -0.016
C -176.6 -67.5 -169.8 0.003 0.018 0.001
O -71.7 -53.4 -83.1 -0.042 -0.051 -0.026
C 6.3 64.2 -106.6 -0.179 -0.023 0.303
Si 142.4 70.1 24.1 1.720 0.865 -2.248
C 80.5 103.8 187.2 -5.968 -8.557 1.064
C 244.8 223.1 -6.9 0.427 -0.098 -1.000
C 246.4 -83.8 9.1 -0.207 -0.082 0.273
H -326.7 -204.8 170.0 -0.002 0.012 -0.018
H -166.9 -196.0 91.7 0.001 0.011 0.009
H -266.6 -50.0 105.5 0.014 -0.009 0.006
H -361.9 -142.2 -224.4 0.014 0.002 0.018
H -162.3 -26.7 -269.1 0.007 -0.001 -0.020
H -57.6 153.2 -100.5 0.004 -0.008 -0.014
H 48.1 61.4 -208.0 0.080 0.016 0.071
H -0.5 167.2 201.7 -1.430 2.970 0.494
H 135.5 79.3 271.9 2.211 0.587 2.366
H -2.8 -9.2 207.1 3.373 4.191 -1.276
H 184.1 313.5 -1.0 -0.061 -0.043 0.019
H 324.4 231.9 67.2 -0.044 -0.073 0.025
H 291.6 220.3 -105.5 0.159 0.242 -0.057
H 323.6 -87.0 86.0 0.016 0.001 0.005
H 295.8 -88.9 -88.1 -0.079 0.094 0.025
H 184.3 -172.9 19.7 0.032 -0.028 -0.005